Cube of single atoms of C and H, C9H10, calculated:

Start (Å):
H 0.03 0.09 0.01
C 0.97 -0.05 0.03
H 2.28 -0.11 -0.10
C 2.24 0.97 0.07
H 2.26 1.92 0.04
C 1.49 2.17 0.09
H 0.32 2.31 0.03
C -0.01 1.59 -0.05
H -0.14 -0.05 1.66
C 1.49 0.01 2.23
H 2.27 0.23 2.13
C 2.23 1.50 2.25
H 2.06 2.30 2.20
C 0.91 2.25 2.37
H 0.05 2.29 2.31
C 0.08 1.22 2.24
H 2.30 0.10 1.25
C 2.31 2.25 1.13
H -0.01 2.29 1.14

Relaxed: C7H8 and C2H2
Energy released: 1477 kcal/mol, ±2%

Relaxed positions (Å):
H 1.60 -1.41 -0.79
C 2.17 -0.56 -0.46
H 4.37 0.08 -0.38
C 3.30 0.04 -0.30
H 1.88 1.90 -1.67
C 1.59 1.94 -0.63
H 0.53 3.73 -0.89
C 0.84 2.96 -0.20
H -1.05 1.20 2.76
C 1.66 -0.17 2.46
H 1.53 -0.05 3.53
C 1.85 0.89 1.67
H 1.86 1.88 2.10
C -0.55 3.24 3.76
H -1.81 2.77 3.73
C -0.90 2.15 3.24
H 1.66 -1.18 2.07
C 2.08 0.80 0.20
H 0.50 3.05 0.82

* * *

Snake of single atoms of Ca and F, Ca6F6:

Start (Å):
F (0.06, -0.06, 0.06); Ca (1.22, 1.92, 0.00); F (2.91, 3.01, 0.07); Ca (4.65, 1.67, -0.00); F (5.83, -0.30, -0.10); Ca (7.08, -2.18, -0.01); F (9.04, -2.89, -0.00); Ca (10.42, -1.20, -0.06); F (11.76, 0.63, -0.03); Ca (12.99, 2.40, 0.12); F (14.92, 2.77, -0.02); Ca (16.35, 1.03, -0.01)

Relaxed: Ca6F6
Energy released: 301 kJ/mol, ±2%

Relaxed positions (Å):
F 2.79 2.41 0.40
Ca 4.17 1.32 1.31
F 4.42 0.59 3.35
Ca 6.19 -0.57 3.29
F 7.89 -1.39 2.33
Ca 7.83 -0.76 0.26
F 8.00 -2.18 -1.35
Ca 9.57 -1.51 -2.60
F 11.13 -0.14 -3.07
Ca 11.08 1.35 -1.53
F 11.27 3.46 -1.77
Ca 12.85 4.23 -0.57